Tautomeric equilibria, computed (gas phase, 298.15 K, ±2 kJ/mol)

tautomer A	tautomer B	ΔH (A to B) (kJ/mol)	ΔG (A to B) (kJ/mol)
OC1=CCC(S)CC1S	O=C1CCC(S)CC1S	-33	-34
OC1CCC(S)CC1=S	O=C1CCC(S)CC1S	-32	-34
OC1CCC(S)C=C1S	O=C1CCC(S)CC1S	-46	-47
OC1=C(S)CC(S)CC1	O=C1CCC(S)CC1S	-16	-16
OC1=CCC(S)CC1c1ccccc1	O=C1CCC(S)CC1c1ccccc1	-33	-35
OC1=C(c2ccccc2)CC(S)CC1	O=C1CCC(S)CC1c1ccccc1	-18	-20
[O-][N+](O)=C1CC=C(O)C(Br)C1	O=C1CCC([N+](=O)[O-])CC1Br	-78	-78
O=[N+]([O-])C1CCC(O)=C(Br)C1	O=C1CCC([N+](=O)[O-])CC1Br	-22	-22
[O-][N+](O)=C1CCC(O)=C(Br)C1	O=C1CCC([N+](=O)[O-])CC1Br	-69	-68
O=C1CCC(=[N+]([O-])O)CC1Br	O=C1CCC([N+](=O)[O-])CC1Br	-49	-49
[O-][N+](O)=C1CCC(O)=C(C(F)(F)F)C1	O=C1CCC([N+](=O)[O-])CC1C(F)(F)F	-73	-71
O=[N+]([O-])C1CC=C(O)C(C(F)(F)F)C1	O=C1CCC([N+](=O)[O-])CC1C(F)(F)F	-35	-33
[O-][N+](O)=C1CC=C(O)C(C(F)(F)F)C1	O=C1CCC([N+](=O)[O-])CC1C(F)(F)F	-77	-75
O=[N+]([O-])C1CCC(O)=C(C(F)(F)F)C1	O=C1CCC([N+](=O)[O-])CC1C(F)(F)F	-25	-24